**Calculated electron affinities of radicals (gas phase, 298.15 K, machine-learned potential, ±0.7 kcal/mol)**

radical	anion	electron affinity (kcal/mol)
[N-]=[N+]=NC(=O)[C]1CCCC(Cc2ccccc2)C1	[N-]=[N+]=NC(=O)[C-]1CCCC(Cc2ccccc2)C1	48.5